**Calculated geometry and vibrations (gas phase, Å, at the energy minimum)**

CCC(=O)/C=C/[C@H](O)C(C)(C)C, C10H18O2

30
CCC(=O)/C=C/[C@H](O)C(C)(C)C
O 0.9816 -3.6788 0.6032
H 3.5379 -3.1546 -2.2057
C -0.9515 1.8107 0.6135
C -0.1064 2.5399 -0.4290
C -0.1242 1.5638 1.8724
H 2.3843 -4.3598 -1.6214
H 1.2643 -2.1392 -2.0580
H -1.8446 3.6120 1.3980
H 0.1772 3.5215 -0.0483
C 0.8957 -2.6422 -0.0276
C 1.8530 -2.3206 -1.1554
H -0.6988 1.0143 2.6204
H 2.3424 -1.3717 -0.9230
H -2.0668 0.0029 0.8596
H 0.7795 0.9945 1.6556
H -2.7766 2.8655 0.0921
H 0.2741 -0.1935 -1.1214
C 2.8749 -3.4188 -1.3840
H 0.1726 2.5165 2.3112
H -0.6626 2.6773 -1.3543
C -0.1677 -1.6690 0.3161
C -0.3568 -0.4934 -0.2923
H -2.7915 2.1550 1.7091
H -2.5976 -0.1153 -1.3919
C -1.4519 0.4601 0.0751
H -0.8065 -1.9777 1.1362
H 0.8126 1.9972 -0.6527
O -2.2526 0.7227 -1.0768
C -2.1684 2.6625 0.9707
H 3.4744 -3.5816 -0.4915

Harmonic vibrations (cm^-1): 30, 50, 54, 82, 116, 152, 213, 218, 231, 249, 255, 268, 278, 297, 313, 349, 360, 390, 421, 450, 531, 566, 604, 629, 758, 793, 806, 879, 923, 955, 956, 965, 1012, 1015, 1033, 1040, 1075, 1096, 1102, 1139, 1193, 1227, 1238, 1271, 1278, 1289, 1314, 1321, 1378, 1394, 1396, 1402, 1404, 1423, 1433, 1468, 1486, 1492, 1496, 1501, 1508, 1511, 1511, 1529, 1689, 1737, 2997, 3028, 3031, 3035, 3036, 3056, 3072, 3100, 3103, 3105, 3113, 3128, 3134, 3134, 3140, 3162, 3169, 3838
Zero-point energy: 165.7 kcal/mol
Entropy at 298.15 K (vibrations below 60 cm^-1 counted as 60): 503.4 J/(mol K)
Rotational constants (GHz): 1.796, 0.387, 0.386

CCC(=O)/C=C\[C@H](O)C(N)=O, C7H11NO3

22
CCC(=O)/C=C\[C@H](O)C(N)=O
O 2.6356 2.0872 0.1544
H -1.8002 -0.4362 2.3699
C 1.6882 1.1645 -0.3105
C -0.7915 1.0169 0.3028
H 1.3808 -0.2442 -3.3507
H 3.0723 2.4152 -0.6479
O -0.0974 -1.2135 -0.0951
C -1.9261 -0.9541 1.4154
H -0.9603 -2.7939 1.9931
N 1.2398 -0.0521 -2.3764
H -2.7046 -2.7699 2.2699
C -1.9137 -2.4598 1.5903
C -0.8573 -0.4476 0.4796
H 0.7111 -0.6771 -1.7853
H 0.2524 2.7790 -0.1103
C 0.3082 1.6985 -0.0474
H 1.8236 0.2012 0.1843
H -2.8853 -0.6049 1.0217
C 1.9120 0.9643 -1.8187
O 2.6640 1.7193 -2.4134
H -2.0589 -2.9618 0.6364
H -1.6927 1.5691 0.5380

Harmonic vibrations (cm^-1): 42, 67, 77, 121, 134, 166, 215, 263, 312, 336, 349, 376, 426, 460, 518, 550, 582, 643, 679, 709, 734, 752, 823, 862, 911, 1007, 1012, 1064, 1074, 1102, 1130, 1145, 1160, 1242, 1259, 1287, 1331, 1369, 1384, 1424, 1445, 1454, 1461, 1502, 1508, 1630, 1664, 1730, 1765, 3030, 3058, 3065, 3065, 3137, 3139, 3163, 3181, 3518, 3655, 3704
Zero-point energy: 112.9 kcal/mol
Entropy at 298.15 K (vibrations below 60 cm^-1 counted as 60): 448.9 J/(mol K)
Rotational constants (GHz): 2.345, 0.568, 0.507

CCC(=O)/C=C/[C@H](O)C=O, C7H10O3

20
CCC(=O)/C=C/[C@H](O)C=O
O 4.1771 -0.9431 -0.5094
C -3.0982 2.0401 0.2604
C 1.9717 -1.7724 -0.1954
H 1.8044 -2.8248 -0.4726
H -1.1439 2.0413 1.2075
H -3.8157 1.3214 -0.1293
C 0.7512 -0.9983 -0.5921
H 3.0259 -1.3249 -2.1208
H 0.4215 -1.0827 -1.6226
C 0.0529 -0.2299 0.2430
C -1.8714 1.3327 0.8003
C -1.1548 0.5003 -0.2345
H 0.3482 -0.1375 1.2793
C 3.1513 -1.3089 -1.0278
H 3.1839 -1.3701 1.2167
H -2.1230 0.6689 1.6328
O 2.2656 -1.6683 1.1636
H -2.8307 2.7066 -0.5563
O -1.5360 0.4261 -1.3853
H -3.5799 2.6235 1.0425

Harmonic vibrations (cm^-1): 34, 64, 76, 104, 148, 194, 216, 228, 274, 310, 352, 443, 448, 541, 598, 686, 730, 786, 841, 857, 905, 975, 1008, 1019, 1031, 1064, 1093, 1147, 1198, 1251, 1282, 1285, 1319, 1350, 1388, 1398, 1423, 1431, 1462, 1501, 1508, 1690, 1758, 1777, 2957, 2990, 3026, 3056, 3060, 3134, 3138, 3158, 3196, 3718
Zero-point energy: 101.0 kcal/mol
Entropy at 298.15 K (vibrations below 60 cm^-1 counted as 60): 438.9 J/(mol K)
Rotational constants (GHz): 3.607, 0.503, 0.478

CCC(=O)/C=C\[C@H](O)C=O, C7H10O3

20
CCC(=O)/C=C\[C@H](O)C=O
H -1.8836 3.7556 -0.8824
H 1.0156 0.9964 1.7334
O 1.8468 -3.3893 -0.9965
C 0.6185 0.2854 1.0202
H -1.2174 2.3104 1.0426
C -1.5506 2.7353 -1.0594
H -0.9997 2.7070 -1.9969
H 1.3580 -1.4906 -1.4974
H 0.2028 2.8764 0.2131
C -0.6864 2.2515 0.0884
O -0.5087 0.1588 -1.0535
H 1.4280 -1.3379 2.0699
H -0.6455 -1.9358 -0.0214
C 0.8397 -1.0216 1.2171
H 0.8918 -3.9709 0.6773
H -2.4251 2.0996 -1.1763
C 0.3459 -2.1679 0.3786
C -0.2137 0.8277 -0.0784
O 0.3208 -3.3429 1.1416
C 1.2628 -2.3470 -0.8201

Harmonic vibrations (cm^-1): 39, 68, 85, 131, 138, 190, 214, 277, 322, 346, 360, 410, 472, 553, 579, 688, 724, 767, 825, 832, 884, 994, 1007, 1025, 1063, 1076, 1098, 1150, 1157, 1232, 1256, 1285, 1314, 1373, 1380, 1419, 1424, 1440, 1462, 1502, 1508, 1661, 1740, 1766, 3028, 3035, 3044, 3057, 3062, 3137, 3138, 3168, 3186, 3707
Zero-point energy: 101.2 kcal/mol
Entropy at 298.15 K (vibrations below 60 cm^-1 counted as 60): 432.3 J/(mol K)
Rotational constants (GHz): 3.095, 0.626, 0.571

CCC(=O)/C=C\[C@H](O)CN, C7H13NO2

23
CCC(=O)/C=C\[C@H](O)CN
H -2.2542 -1.4755 0.6801
C -1.4715 0.2570 -0.1904
H 1.0504 3.3988 -1.3165
H 0.5910 -1.5643 -0.2806
H 0.1153 3.8356 -2.7513
H 2.4896 -2.0197 1.4565
C -0.3463 1.0487 -0.7376
H 2.0287 -2.2986 2.9901
O -0.4701 -3.1257 0.5750
H -0.1169 -1.5313 2.6665
C -0.1062 -1.7572 0.5395
H 1.0929 2.3636 -2.7304
H 0.8735 -0.3288 1.8126
H 0.2730 -3.5623 1.0118
N 1.7081 -2.3037 2.0329
H -2.4571 0.6964 -0.2820
H -1.3637 1.8455 -2.4116
C 0.5872 -1.3807 1.8474
C -0.7383 2.2276 -1.5998
H -1.3970 2.8639 -1.0018
C -1.3577 -0.9678 0.3426
C 0.4489 3.0048 -2.1328
O 0.8204 0.7737 -0.5202

Harmonic vibrations (cm^-1): 36, 69, 73, 125, 153, 174, 214, 257, 269, 305, 338, 364, 441, 509, 566, 577, 588, 709, 739, 823, 837, 865, 944, 988, 1006, 1016, 1060, 1064, 1085, 1095, 1130, 1153, 1179, 1237, 1285, 1301, 1326, 1353, 1375, 1395, 1421, 1423, 1463, 1469, 1500, 1501, 1508, 1658, 1672, 1743, 3028, 3031, 3045, 3055, 3062, 3099, 3133, 3137, 3158, 3177, 3513, 3603, 3729
Zero-point energy: 124.6 kcal/mol
Entropy at 298.15 K (vibrations below 60 cm^-1 counted as 60): 443.3 J/(mol K)
Rotational constants (GHz): 2.695, 0.628, 0.550

CCC(=O)/C=C/[C@H](O)Cl, C6H9ClO2

18
CCC(=O)/C=C/[C@H](O)Cl
C 1.8100 -1.7968 -1.6225
H -2.1141 1.0958 -0.0311
O 0.7812 1.5362 0.8822
Cl 2.9419 -2.8797 -0.6949
H -1.1994 2.0046 2.7581
C -1.7631 2.1429 1.8379
H -1.4245 3.0728 1.3869
H -2.8175 2.2401 2.0874
C -1.5425 0.9772 0.8946
O 0.6877 -2.4915 -2.0258
C 1.4404 -0.6572 -0.7430
H -0.6368 -0.9833 -0.7265
H 2.4163 -1.4632 -2.4638
C 0.1883 -0.3727 -0.3861
H -1.8892 0.0352 1.3289
H 2.2545 -0.0399 -0.3855
C -0.0973 0.7898 0.5027
H 0.9641 -3.2101 -2.5995

Harmonic vibrations (cm^-1): 32, 64, 90, 118, 144, 215, 237, 267, 315, 348, 411, 436, 536, 608, 684, 714, 801, 876, 900, 958, 1011, 1017, 1062, 1093, 1146, 1175, 1224, 1277, 1284, 1313, 1331, 1395, 1423, 1450, 1462, 1501, 1508, 1696, 1761, 3025, 3056, 3060, 3076, 3135, 3138, 3192, 3198, 3837
Zero-point energy: 89.5 kcal/mol
Entropy at 298.15 K (vibrations below 60 cm^-1 counted as 60): 427.4 J/(mol K)
Rotational constants (GHz): 3.512, 0.509, 0.473